## Proton affinities (computed, gas phase, 298.15 K, ±2 kJ/mol)

### C=CC(CC(=O)O)SC=CCF

ion formed,atom,proton affinity (kJ/mol)
C=CC(CC(O)=[OH+])SC=CCF,O,853
C=CC(CC(=O)O)[SH+]C=CCF,S,843
C=CC(CC(=O)[OH2+])SC=CCF,O,777

### C=CC(CC(=O)O)SC=CO

ion formed,atom,proton affinity (kJ/mol)
C=CC(CC(=O)O)[SH+]C=CO,S,858
C=CC(CC(O)=[OH+])SC=CO,O,852
C=CC(CC(=O)[OH2+])SC=CO,O,779